# Isomers, calculated (gas phase, 298.15 K)

## C13H13F3OS (±0.3 kcal/mol)

isomer: enthalpy above the lowest of these (kcal/mol)
C=C[C@H](Cc1ccccc1)S/C=C/OC(F)(F)F: 0.2
C=C[C@H](Cc1ccccc1)S/C=C\OC(F)(F)F: 0.0

## C9H15NO2SSi (±0.6 kcal/mol)

C[Si](C)(C)c1cccc(S(N)(=O)=O)c1: 0.0
C[Si](C)(CS(C)(=O)=O)c1cccnc1: 6.7
C[Si](C)(C)c1ccc(S(N)(=O)=O)cc1: 0.3

## C16H23N5O2S (±0.3 kcal/mol)

CCO[C@]1(C(=O)Nc2cc3ncsc3nn2)CCCCCN[C@@H]1C: 2.5
CCO[C@]1(C(=O)Nc2cc3ncsc3nn2)CCCCCN[C@H]1C: 0.0

## C12H22O (±0.2 kcal/mol)

OCC[C@@]12CCCC[C@@H]1CCCC2: 5.5
OCC[C@@]12CCCC[C@H]1CCCC2: 0.0

## C8H4N6OS (±0.7 kcal/mol)

C#Cc1cncc(NC(=O)c2nnsn2)n1: 0.0
c1cnc2c(Sc3cnon3)cnnc2n1: 36.7
c1cc(Oc2nncs2)c2nncnc2n1: 2.7

## C5H3BrFN (±0.4 kcal/mol)

Fc1cncc(Br)c1: 5.1
Fc1ncccc1Br: 0.0

## C7H12N2O (±0.5 kcal/mol)

CC(C)(C)c1cc(O)[nH]n1: 0.0
COc1cc(C(C)C)n[nH]1: 11.2

## C11H13NO2 (±0.6 kcal/mol)

CO[C@H]1NC(=O)[C@@H]1c1ccc(C)cc1: 18.5
O=C1N[C@H](Cc2ccccc2)[C@H]1CO: 12.5
O=C1C[C@H](Cc2ccccc2)CN1O: 29.5
COC[C@H]1C(=O)N[C@@H]1c1ccccc1: 23.8
COc1ccc([C@H]2C(=O)N[C@H]2C)cc1: 19.5
O=C1C[C@H](O)CCN1c1ccccc1: 0.0
O=C1C[C@H](c2ccccc2)CCN1O: 26.7
COc1ccc([C@H]2CCC(=O)N2)cc1: 2.4